# Electron affinities of radicals (calculated, isolated molecules, 298.15 K, ±1.9 kJ/mol)

| radical | anion | electron affinity (kJ/mol) |
| --- | --- | --- |
| NCN=CCC[O] | NCN=CCC[O-] | 232 |
| O=C(O)[C]1CCN=N1 | O=C(O)[C-]1CCN=N1 | 233 |
| [O]C(=O)C1CCN=N1 | O=C([O-])C1CCN=N1 | 372 |